Electron affinities of radicals (computed, gas phase, 298.15 K, from a machine-learned potential, ±1.8 kJ/mol)

| radical | anion | electron affinity (kJ/mol) |
| --- | --- | --- |
| N#C[C]1CN1CF | N#C[C-]1CN1CF | 185.4 |
| N#C[CH]N1CC1Br | N#C[CH-]N1CC1Br | 167.1 |
| N#C[CH]N1CC1C(N)=O | N#C[CH-]N1CC1C(N)=O | 162.6 |
| N#CCN1C[C]1C(N)=O | N#CCN1C[C-]1C(N)=O | 191.2 |
| N#CCN1CC1C([NH])=O | N#CCN1CC1C([NH-])=O | 337.3 |
| N#C[CH]N1CC1[SiH3] | N#C[CH-]N1CC1[SiH3] | 139.9 |
| [NH]C(=O)N1CC1 | [NH-]C(=O)N1CC1 | 265.4 |
| [NH]CN1CC1 | [NH-]CN1CC1 | 98.0 |
| [NH]N1CC1 | [NH-]N1CC1 | 45.0 |